**Conformers, calculated (isolated molecules, atoms numbered as in the SMILES, hydrogens last, machine-learned potential, ±0.4 kJ/mol)**

C#CC[C@@H]1O[C@H]1C(F)F:

conformer: shape | relative energy (kJ/mol)
- 1: C2-C3-C4-O5 163°; O5-C6-C7-F8 -81° | 0.0
- 2: C2-C3-C4-O5 -83°; O5-C6-C7-F8 159° | 2.0
- 3: C2-C3-C4-O5 161°; O5-C6-C7-F8 43° | 4.1
- 4: C2-C3-C4-O5 -83°; O5-C6-C7-F8 44° | 8.3

CCc1cc(CF)n[nH]1:

- 1: C1-C2-C3-C4 -118°; C4-C5-C6-F7 -69° | 0.0
- 2: C1-C2-C3-C4 -84°; C4-C5-C6-F7 -64° | 0.1
- 3: C1-C2-C3-C4 -33°; C4-C5-C6-F7 7° | 3.1